Reaction enthalpies from bond strengths (computed, isolated molecules, 298.15 K, bond dissociation enthalpies in kcal/mol, machine-learned potential, ±0.5 kcal/mol)

CC(=O)NCC(O)(O)C#N + hydrogen chloride (Cl) → acetyl chloride (CC(=O)Cl) + N#CC(O)(O)CN; broken C-N in CC(=O)NCC(O)(O)C#N 99.1, Cl-H in hydrogen chloride (Cl) 103.0; formed C-Cl in acetyl chloride (CC(=O)Cl) 84.2, N-H in N#CC(O)(O)CN 102.7; ΔH 202.1 - 186.9 = 15.2 kcal/mol

CC(=O)NCC(O)(O)CO + chlorine (ClCl) → O=C(CCl)NCC(O)(O)CO + hydrogen chloride (Cl); broken C-H in CC(=O)NCC(O)(O)CO 98.6, Cl-Cl in chlorine (ClCl) 57.8; formed C-Cl in O=C(CCl)NCC(O)(O)CO 80.6, H-Cl in hydrogen chloride (Cl) 103.0; ΔH 156.4 - 183.6 = -27.2 kcal/mol

CC(=O)OC(C)(O)O + water (O) → peracetic acid (CC(=O)OO) + CC(O)O; broken O-C in CC(=O)OC(C)(O)O 96.7, O-H in water (O) 118.6; formed O-O in peracetic acid (CC(=O)OO) 45.8, C-H in CC(O)O 95.9; ΔH 215.3 - 141.7 = 73.6 kcal/mol

CC(=O)OCC(O)(O)N(C)C + water (O) → CC(=O)OCO + CN(C)C(O)O; broken C-C in CC(=O)OCC(O)(O)N(C)C 87.3, O-H in water (O) 118.6; formed C-O in CC(=O)OCO 100.7, C-H in CN(C)C(O)O 95.2; ΔH 205.9 - 195.9 = 10.0 kcal/mol